## Proton affinities (calculated, isolated molecules, 298.15 K, machine-learned potential, ±2 kJ/mol)

### Nc1nc(=O)[nH]cc1Oc1ccccc1

ion formed,atom,proton affinity (kJ/mol)
Nc1[nH+]c(=O)[nH]cc1Oc1ccccc1,N,960.4
[NH3+]c1nc(=O)[nH]cc1Oc1ccccc1,N,835.7

### O=S(=O)(c1nc(Oc2cc(Cl)ncc2Cl)c[nH]1)C1CNCNC1

ion formed,atom,proton affinity (kJ/mol)
O=S(=O)(c1nc(Oc2cc(Cl)ncc2Cl)c[nH]1)C1CNC[NH2+]C1,N,929.3
O=S(=O)(c1nc(Oc2cc(Cl)[nH+]cc2Cl)c[nH]1)C1CNCNC1,N,928.1
O=S(=O)(c1[nH]cc(Oc2cc(Cl)ncc2Cl)[nH+]1)C1CNCNC1,N,921.8
O=S(=[OH+])(c1nc(Oc2cc(Cl)ncc2Cl)c[nH]1)C1CNCNC1,O,807.8
O=S(=O)(c1nc([OH+]c2cc(Cl)ncc2Cl)c[nH]1)C1CNCNC1,O,748.5

### C#CCc1ncccc1B(O)O

ion formed,atom,proton affinity (kJ/mol)
C#CCc1[nH+]cccc1B(O)O,N,965.1
C#CCc1ncccc1B(O)[OH2+],O,799.8

### COC(=O)c1ccc(O)nc1

ion formed,atom,proton affinity (kJ/mol)
COC(=O)c1ccc(O)[nH+]c1,N,903.3
COC(=[OH+])c1ccc(O)nc1,O,838.1
COC(=O)c1ccc([OH2+])nc1,O,723.1

### OCCC1=CCC1

ion formed,atom,proton affinity (kJ/mol)
[OH2+]CCC1=CCC1,O,811.6

### N#CC(O)(CCl)c1cccs1

ion formed,atom,proton affinity (kJ/mol)
[NH+]#CC(O)(CCl)c1cccs1,N,789.5

### CC(=O)OC=NC(=O)CCl

ion formed,atom,proton affinity (kJ/mol)
CC(=O)OC=[NH+]C(=O)CCl,N,889.7
CC(=O)OC=NC(=[OH+])CCl,O,845.2

### COP(=O)(OC)OCCC(=O)O

ion formed,atom,proton affinity (kJ/mol)
COP(=[OH+])(OC)OCCC(=O)O,O,935.6
COP(=O)(OCCC(=O)O)[OH+]C,O,854.5